**Proton affinities, calculated (gas phase, 298.15 K, from a machine-learned potential, ±0.5 kcal/mol)**

CP(C)C(=O)CC(=O)C1CCC1

ion formed	atom	proton affinity (kcal/mol)
C[PH+](C)C(=O)CC(=O)C1CCC1	P	224.5
CP(C)C(=[OH+])CC(=O)C1CCC1	O	214.2
CP(C)C(=O)CC(=[OH+])C1CCC1	O	213.9

CC(C)(C)COCC(F)(F)F

ion formed	atom	proton affinity (kcal/mol)
CC(C)(C)C[OH+]CC(F)(F)F	O	186.9

N#Cc1nc(C(F)(F)F)co1

ion formed	atom	proton affinity (kcal/mol)
N#Cc1[nH+]c(C(F)(F)F)co1	N	184.9
[NH+]#Cc1nc(C(F)(F)F)co1	N	173.7